Computed positions (Å), displacements from the relaxed shape (Å), forces (eV/Å, ±0.009) and work on the way back, half of force times distance (eV), distorted molecules. Atoms in the order of the SMILES, hydrogens last

**C[C@@H]1C=C[C@H](S)C=C1**

{"atoms": ["C", "C", "C", "C", "C", "S", "C", "C", "H", "H", "H", "H", "H", "H", "H", "H", "H", "H"],
 "positions": [[0.174, -0.111, 2.143], [0.754, 0.204, 0.916], [-0.009, 1.379, 0.188], [-0.442, 1.238, -1.016], [-0.312, 0.006, -1.984], [-2.217, -0.734, -2.104], [0.364, -1.07, -1.141], [0.907, -1.014, -0.025], [0.188, 0.855, 2.803], [-0.82, -0.486, 2.133], [0.741, -1.032, 2.749], [1.864, 0.583, 1.15], [-0.054, 2.32, 0.754], [-0.993, 2.165, -1.454], [0.07, 0.223, -2.801], [-2.466, -0.855, -0.996], [0.503, -1.902, -1.771], [1.589, -1.832, 0.467]],
 "displacements": [[0.009, 0.018, -0.068], [-0.083, -0.037, 0.033], [-0.105, 0.029, -0.015], [0.013, -0.015, -0.008], [0.09, -0.001, -0.155], [-0.12, -0.132, 0.089], [-0.059, 0.002, 0.068], [-0.063, -0.049, -0.028], [0.086, 0.116, -0.065], [0.024, 0.012, 0.103], [0.012, -0.125, 0.023], [0.018, -0.018, 0.027], [-0.055, 0.041, 0.001], [0.002, 0.077, -0.022], [0.101, -0.011, 0.032], [-0.046, -0.016, -0.08], [-0.038, 0.08, 0.012], [0.051, -0.034, 0.065]],
 "forces": [[0.233, -1.265, 6.724], [3.538, 1.859, -4.611], [2.466, -1.514, 3.432], [-2.288, 1.718, -5.037], [-5.652, -1.494, 12.758], [3.304, 1.667, -9.792], [-1.753, -0.128, -7.435], [3.47, 0.706, 7.683], [-0.098, -1.944, -0.718], [-1.103, -0.046, -0.401], [-1.004, 2.534, -1.424], [-2.1, -0.588, -0.666], [-0.321, -0.467, -0.365], [0.963, -1.743, 0.508], [2.991, 1.521, -7.798], [-1.239, -0.669, 8.784], [0.266, -1.398, -0.368], [-1.672, 1.252, -1.274]],
 "work": [[0.239], [0.257], [0.177], [0.008], [1.242], [0.744], [0.201], [0.234], [0.094], [0.034], [0.181], [0.023], [0.001], [0.072], [-0.018], [0.318], [0.063], [0.105]]}

Sum of the work: 3.975 eV. Energy above the relaxed shape: 3.795 eV

**CC/C=C/C(=O)O**

{"atoms": ["C", "C", "C", "C", "C", "O", "O", "H", "H", "H", "H", "H", "H", "H", "H"],
 "positions": [[1.109, -1.319, 0.848], [0.144, -1.597, 0.07], [-0.627, -0.467, -0.473], [-0.514, 0.822, -0.201], [-0.839, 2.056, -0.55], [-1.736, 2.068, -1.235], [-0.355, 3.25, -0.153], [1.533, -2.447, 0.914], [2.299, -1.035, 0.412], [0.866, -0.952, 1.964], [0.46, -2.084, -1.072], [-0.531, -2.283, 0.378], [-1.535, -0.416, -1.132], [0.728, 1.075, 0.76], [-0.893, 3.992, -0.568]],
 "displacements": [[-0.116, 0.207, -0.068], [0.102, 0.067, 0.098], [-0.052, -0.089, -0.004], [-0.339, -0.023, -0.089], [0.049, 0.028, 0.08], [0.098, 0.046, 0.141], [-0.009, 0.077, 0.007], [-0.082, 0.059, -0.272], [0.266, -0.075, -0.042], [-0.072, 0.063, 0.13], [0.122, 0.136, -0.15], [0.21, -0.014, -0.059], [-0.111, 0.025, 0.009], [0.069, 0.053, 0.21], [-0.024, 0.104, -0.026]],
 "forces": [[13.83, -1.325, 8.608], [-7.161, -0.346, -12.523], [-3.377, 3.038, -1.354], [9.969, -3.844, 7.378], [1.741, 4.698, 1.88], [-8.757, 0.973, -7.172], [1.191, 0.891, 0.797], [-0.528, 1.904, 1.279], [-3.876, 0.537, 1.11], [0.809, -0.595, -2.733], [-0.293, 0.852, 3.034], [-2.09, -2.277, 1.268], [0.693, -1.804, 0.056], [-2.891, -0.77, -2.152], [0.739, -1.932, 0.525]],
 "work": [[1.232], [0.99], [0.045], [1.974], [-0.184], [0.912], [-0.032], [0.096], [0.559], [0.226], [0.187], [0.241], [0.061], [0.346], [0.116]]}

Sum of the work: 6.770 eV. Energy above the relaxed shape: 7.538 eV

**CC#Cc1ccnc(C#N)n1**

{"atoms": ["C", "C", "C", "C", "C", "C", "N", "C", "C", "N", "N", "H", "H", "H", "H", "H"],
 "positions": [[-3.465, -0.093, -1.694], [-2.006, -0.184, -1.079], [-1.115, -0.091, -0.564], [0.295, -0.209, 0.085], [0.958, -1.366, 0.187], [2.122, -1.264, 1.064], [2.695, -0.055, 1.261], [2.054, 0.976, 1.013], [2.518, 2.208, 1.277], [3.07, 3.376, 1.801], [0.88, 1.064, 0.552], [-3.509, -0.751, -2.668], [-4.15, -0.614, -1.041], [-3.702, 0.708, -1.925], [0.457, -2.233, 0.112], [2.887, -2.099, 1.171]],
 "displacements": [[-0.038, 0.013, -0.058], [0.106, -0.072, -0.067], [-0.093, 0.006, -0.072], [0.026, -0.103, -0.033], [0.009, -0.062, -0.157], [-0.073, -0.041, 0.123], [-0.052, 0.005, -0.035], [0.049, -0.04, -0.02], [-0.063, -0.083, -0.136], [0.032, 0.067, 0.084], [0.077, -0.009, 0.085], [-0.097, -0.077, -0.103], [0.014, -0.058, -0.068], [0.037, -0.204, -0.067], [-0.057, 0.017, 0.051], [0.11, 0.013, 0.025]],
 "forces": [[6.511, -15.713, 2.311], [-28.539, -1.438, -15.33], [28.786, 1.516, 15.609], [-2.513, 5.474, -0.547], [2.769, 1.478, 3.712], [1.949, 0.454, -2.935], [3.426, -6.86, 2.126], [-2.515, 0.822, -1.038], [7.589, 14.728, 6.232], [-4.89, -10.186, -4.753], [-6.088, -3.149, -3.523], [0.347, 1.216, 1.73], [-0.121, 0.299, 0.362], [-3.791, 13.619, -3.352], [-1.271, -3.058, -1.006], [-1.647, 0.796, 0.402]],
 "work": [[0.293], [0.947], [1.896], [0.306], [0.325], [0.261], [0.143], [0.068], [1.274], [0.619], [0.37], [0.153], [0.022], [1.347], [0.015], [0.08]]}

Sum of the work: 8.119 eV. Energy above the relaxed shape: 7.966 eV

**O=C(O)[C@H](CO)C(F)(F)F**

{"atoms": ["O", "C", "O", "C", "C", "O", "C", "F", "F", "F", "H", "H", "H", "H", "H"],
 "positions": [[-0.278, -0.357, -2.033], [0.639, -0.261, -1.158], [1.914, -0.431, -1.274], [0.291, -0.225, 0.31], [-1.317, -0.318, 0.5], [-1.759, -1.624, -0.038], [0.636, 1.096, 0.808], [0.084, 1.331, 2.155], [1.912, 1.243, 0.973], [0.231, 2.161, 0.201], [2.043, -0.419, -2.222], [0.687, -1.043, 0.932], [-1.714, -0.318, 1.511], [-1.781, 0.544, -0.004], [-1.686, -1.511, -0.903]],
 "displacements": [[-0.093, -0.047, -0.01], [0.047, 0.027, -0.056], [-0.001, -0.043, -0.018], [0.112, -0.05, -0.043], [0.019, 0.025, 0.018], [-0.009, -0.033, -0.016], [-0.002, -0.052, -0.13], [-0.05, 0.013, -0.01], [-0.05, 0.01, -0.067], [0.008, -0.018, 0.01], [-0.04, 0.033, -0.017], [-0.001, -0.082, 0.021], [-0.108, 0.001, -0.022], [0.058, 0.062, 0.023], [0.012, 0.023, 0.077]],
 "forces": [[3.875, 0.848, 2.159], [-5.114, -2.09, -0.613], [0.934, 0.43, -1.229], [-4.116, -0.242, 0.636], [0.17, -1.646, -1.187], [0.023, 1.335, 6.225], [-0.06, 1.66, 5.141], [0.743, -1.148, -2.027], [2.025, -0.107, 0.189], [-1.079, 0.631, -1.941], [0.778, -0.237, -0.788], [0.438, 0.588, -0.549], [0.884, 0.052, 0.181], [0.11, -0.514, -0.187], [0.387, 0.442, -6.01]],
 "work": [[0.211], [0.131], [-0.001], [0.238], [0.03], [0.072], [0.377], [0.016], [0.057], [0.02], [0.013], [0.03], [0.05], [0.015], [0.224]]}

Sum of the work: 1.482 eV. Energy above the relaxed shape: 1.515 eV

**CC(=O)Cc1cccnc1Cl**

{"atoms": ["C", "C", "O", "C", "C", "C", "C", "C", "N", "C", "Cl", "H", "H", "H", "H", "H", "H", "H", "H"],
 "positions": [[-1.546, -1.95, 1.928], [-1.269, -0.856, 1.09], [-2.207, -0.322, 0.425], [0.37, -0.112, 1.118], [0.53, 0.194, -0.187], [0.781, 1.632, -0.395], [1.051, 2.294, -1.531], [0.923, 1.229, -2.602], [0.856, 0.137, -2.841], [0.716, -0.53, -1.28], [0.346, -2.167, -1.172], [-2.776, -2.046, 2.173], [-1.003, -1.593, 3.053], [-1.045, -2.809, 1.816], [0.869, -1.165, 1.275], [0.22, 0.189, 1.999], [0.57, 2.274, 0.502], [1.24, 3.299, -1.625], [1.244, 1.576, -3.664]],
 "displacements": [[0.044, -0.073, -0.176], [0.009, -0.096, -0.057], [-0.083, -0.11, -0.058], [0.184, 0.22, 0.038], [-0.007, -0.12, 0.035], [0.046, -0.05, -0.051], [0.02, 0.061, 0.054], [-0.196, -0.156, 0.074], [-0.076, 0.074, -0.25], [0.067, -0.105, 0.123], [-0.057, -0.021, 0.158], [-0.112, -0.048, -0.026], [0.139, 0.09, -0.025], [0.102, -0.012, 0.096], [0.046, 0.029, -0.001], [-0.122, -0.186, 0.099], [-0.083, -0.038, -0.029], [0.054, 0.004, 0.077], [-0.104, -0.189, -0.001]],
 "forces": [[-3.459, 2.206, 6.851], [-2.048, 4.128, -3.777], [3.547, -1.308, 1.911], [-2.583, -11.477, -2.345], [2.519, 6.309, -3.744], [-1.012, 2.293, 2.105], [-1.354, -6.135, -0.106], [4.145, 19.382, -2.851], [-1.925, -18.085, 3.961], [-1.04, -0.836, -2.911], [0.21, -1.121, -0.457], [3.622, 0.015, -0.908], [-1.662, -0.862, -2.733], [1.562, -3.291, -1.047], [-0.387, 1.754, 0.04], [-0.198, 4.546, 6.206], [0.618, -0.816, -0.548], [0.243, 1.823, -0.685], [-0.798, 1.475, 1.038]],
 "work": [[0.76], [0.1], [0.131], [1.545], [0.453], [0.134], [0.204], [2.023], [1.091], [0.17], [0.03], [0.191], [0.12], [-0.049], [-0.017], [0.104], [0.002], [0.016], [0.098]]}

Sum of the work: 7.106 eV. Energy above the relaxed shape: 8.342 eV

**O=P(O)(O)O/C=C\C(F)F**

{"atoms": ["O", "P", "O", "O", "O", "C", "C", "C", "F", "F", "H", "H", "H", "H", "H"],
 "positions": [[-0.38, -2.564, -1.503], [0.815, -1.742, -0.414], [0.436, -2.258, 1.156], [2.107, -1.844, -0.761], [0.421, -0.164, -0.284], [-0.682, 0.236, -0.516], [-1.058, 1.497, 0.029], [-0.305, 2.36, 0.779], [-0.813, 2.886, 1.949], [-0.12, 3.435, -0.009], [0.37, -3.097, 1.108], [2.388, -1.895, -1.476], [-1.566, -0.525, -0.983], [-2.138, 1.936, -0.123], [0.711, 1.906, 1.001]],
 "displacements": [[-0.173, -0.097, -0.087], [0.198, 0.064, 0.004], [0.006, 0.02, 0.086], [-0.067, 0.05, -0.15], [0.021, 0.075, 0.004], [0.184, -0.05, -0.059], [0.11, 0.004, 0.026], [-0.088, 0.009, 0.025], [-0.048, 0.177, 0.002], [-0.124, -0.072, -0.079], [0.232, 0.095, -0.014], [-0.034, 0.0, 0.064], [-0.015, -0.183, 0.025], [0.017, 0.046, 0.052], [-0.032, 0.027, 0.055]],
 "forces": [[5.72, 3.649, 4.622], [-23.171, -3.001, 1.624], [2.689, 10.68, -2.553], [7.369, 0.576, 14.959], [10.686, -5.432, 1.399], [-13.291, 5.438, -0.295], [-5.671, -4.643, -3.016], [4.549, 1.405, 2.073], [-0.26, -0.925, -0.584], [0.664, 1.649, -0.464], [-1.005, -9.549, -0.337], [7.742, -1.469, -18.427], [2.863, 2.241, 0.942], [2.101, -1.392, -0.111], [-0.984, 0.772, 0.167]],
 "work": [[0.873], [2.387], [-0.005], [1.354], [0.089], [1.35], [0.36], [0.168], [0.076], [0.082], [0.568], [0.721], [0.215], [0.017], [-0.031]]}

Sum of the work: 8.224 eV. Energy above the relaxed shape: 8.260 eV